Calculated enthalpies of homolysis (isolated molecules, 298.15 K, some bonds left out, machine-learned potential, ±0.02 eV):

CSN1CC(C)CC1=O:

bond: radicals formed, enthalpy of homolysis (eV)
C-H: [CH2]C1CC(=O)N(SC)C1 + [H], 4.415
C-H: CSN1C[C](C)CC1=O + [H], 4.183
C-H: CSN1CC(C)[CH]C1=O + [H], 4.142
C-H: [CH2]SN1CC(C)CC1=O + [H], 4.138
C-H: CSN1[CH]C(C)CC1=O + [H], 4.075
C-C: CSN1C[CH]CC1=O + [CH3], 3.835
N-S: C[S] + CC1C[N]C(=O)C1, 3.141
C-S: [CH3] + CC1CC(=O)N([S])C1, 2.783

CN=CCCl:

C-H: CN=[C]CCl + [H], 4.215
C-H: [CH2]N=CCCl + [H], 3.846
C-C: [CH]=NC + [CH2]Cl, 3.787
C-H: CN=C[CH]Cl + [H], 3.773
C-N: [CH3] + [N]=CCCl, 3.298
C-Cl: [CH2]C=NC + [Cl], 3.124

COc1cc(C(C)=O)on1:

C-H: COc1[c]c(C(C)=O)on1 + [H], 5.347
C-O: C[O] + CC(=O)c1c[c]no1, 4.713
C-C: COc1c[c]on1 + C[C]=O, 4.462
C-H: [CH2]Oc1cc(C(C)=O)on1 + [H], 4.330
C-H: [CH2]C(=O)c1cc(OC)no1 + [H], 4.155
C-C: COc1cc([C]=O)on1 + [CH3], 3.846
C-O: [CH3] + CC(=O)c1cc([O])no1, 3.165

CC(=O)C1C(=O)NC1CCl:

N-H: CC(=O)C1C(=O)[N]C1CCl + [H], 4.746
C-H: CC(=O)C1C(=O)NC1[CH]Cl + [H], 4.256
C-H: CC(=O)C1[C](CCl)NC1=O + [H], 4.226
C-H: [CH2]C(=O)C1C(=O)NC1CCl + [H], 4.183
C-H: CC(=O)[C]1C(=O)NC1CCl + [H], 4.118
C-C: CC(=O)C1[CH]NC1=O + [CH2]Cl, 3.873
C-C: [CH3] + O=[C]C1C(=O)NC1CCl, 3.827
C-C: C[C]=O + O=C1[CH]C(CCl)N1, 3.702
C-Cl: [CH2]C1NC(=O)C1C(C)=O + [Cl], 3.640

C1CC2CSCC2S1:

C-H: [CH]1CSC2CSCC12 + [H], 4.267
C-H: C1C[C]2CSCC2S1 + [H], 4.200
C-H: C1CC2CSC[C]2S1 + [H], 3.960
C-H: [CH]1CC2CSCC2S1 + [H], 3.949
C-H: [CH]1SCC2SCCC12 + [H], 3.918
C-H: [CH]1SCC2CCSC12 + [H], 3.896

C=CCC1CS1:

C-H: [CH]=CCC1CS1 + [H], 4.819
C-H: C=[C]CC1CS1 + [H], 4.691
C-H: C=CCC1[CH]S1 + [H], 4.395
C-H: C=CC[C]1CS1 + [H], 4.349
C-H: C=C[CH]C1CS1 + [H], 3.634
C-C: [CH2]C=C + [CH]1CS1, 3.384